# Bond dissociation enthalpies (calculated, isolated molecules, 298.15 K, ±0.018 eV)

## N#CC1CC(=O)N(C(N)=O)C1

| bond | radicals formed | bond dissociation enthalpy (eV) |
| --- | --- | --- |
| C-C | [C]#N + NC(=O)N1C[CH]CC1=O | 5.005 |
| C-N | N#CC1C[N]C(=O)C1 + N[C]=O | 4.479 |
| C-N | N#CC1CC(=O)N([C]=O)C1 + [NH2] | 4.611 |
| C-H | N#C[C]1CC(=O)N(C(N)=O)C1 + [H] | 3.895 |
| C-H | N#CC1[CH]C(=O)N(C(N)=O)C1 + [H] | 4.199 |
| N-H | N#CC1CC(=O)N(C([NH])=O)C1 + [H] | 5.047 |
| C-H | N#CC1[CH]N(C(N)=O)C(=O)C1 + [H] | 4.182 |

## [C-]#[N+]CN

| bond | radicals formed | bond dissociation enthalpy (eV) |
| --- | --- | --- |
| C-N | [C-]#[N+][CH2] + [NH2] | 3.584 |
| C-H | [C-]#[N+][CH]N + [H] | 3.849 |
| N-H | [C-]#[N+]C[NH] + [H] | 4.489 |

## NC(=O)NC=O

| bond | radicals formed | bond dissociation enthalpy (eV) |
| --- | --- | --- |
| C-N | [NH2] + O=[C]NC=O | 4.461 |
| C-N | N[C]=O + [NH]C=O | 4.554 |
| C-N | [NH]C(N)=O + [CH]=O | 4.453 |
| N-H | [NH]C(=O)NC=O + [H] | 4.956 |
| N-H | NC(=O)[N]C=O + [H] | 5.090 |
| C-H | NC(=O)N[C]=O + [H] | 4.139 |